Conformers, computed (isolated molecules, atoms numbered as in the SMILES, hydrogens last, from a machine-learned potential, ±0.4 kJ/mol)

C=C[C@@H](CC)OC/C=C/C(C)(C)C:

conformer  shape                                                                                      relative energy (kJ/mol)
1          C1-C2-C3-C4 119°; C2-C3-C4-C5 -65°; C2-C3-O6-C7 67°; C3-O6-C7-C8 67°; O6-C7-C8-C9 -119°    0.0
2          C1-C2-C3-C4 120°; C2-C3-C4-C5 -177°; C2-C3-O6-C7 69°; C3-O6-C7-C8 79°; O6-C7-C8-C9 12°     2.6
3          C1-C2-C3-C4 118°; C2-C3-C4-C5 -177°; C2-C3-O6-C7 71°; C3-O6-C7-C8 179°; O6-C7-C8-C9 -121°  3.1
4          C1-C2-C3-C4 121°; C2-C3-C4-C5 -64°; C2-C3-O6-C7 70°; C3-O6-C7-C8 174°; O6-C7-C8-C9 126°    3.7
5          C1-C2-C3-C4 114°; C2-C3-C4-C5 61°; C2-C3-O6-C7 71°; C3-O6-C7-C8 179°; O6-C7-C8-C9 127°     6.4

C=C[C@@H](CC)OC/C=C\C(C)(C)C:

conformer  shape                                                                                       relative energy (kJ/mol)
1          C1-C2-C3-C4 -110°; C2-C3-C4-C5 66°; C2-C3-O6-C7 80°; C3-O6-C7-C8 73°; O6-C7-C8-C9 -134°     0.0
2          C1-C2-C3-C4 120°; C2-C3-C4-C5 -64°; C2-C3-O6-C7 69°; C3-O6-C7-C8 178°; O6-C7-C8-C9 119°     0.4
3          C1-C2-C3-C4 120°; C2-C3-C4-C5 -176°; C2-C3-O6-C7 74°; C3-O6-C7-C8 -176°; O6-C7-C8-C9 -120°  0.5
4          C1-C2-C3-C4 119°; C2-C3-C4-C5 -178°; C2-C3-O6-C7 67°; C3-O6-C7-C8 169°; O6-C7-C8-C9 65°     1.1
5          C1-C2-C3-C4 119°; C2-C3-C4-C5 -64°; C2-C3-O6-C7 70°; C3-O6-C7-C8 -178°; O6-C7-C8-C9 175°    2.1

CCOc1ccccc1[C@@H](C)c1cnnc2nsnc12:

conformer  shape                                                                        relative energy (kJ/mol)
1          C1-C2-O3-C4 -177°; C2-O3-C4-C5 -2°; C8-C9-C10-C11 -8°; C9-C10-C12-C13 -45°   0.0
2          C1-C2-O3-C4 -175°; C2-O3-C4-C5 -6°; C8-C9-C10-C11 -19°; C9-C10-C12-C13 112°  1.8
3          C1-C2-O3-C4 -75°; C2-O3-C4-C5 -12°; C8-C9-C10-C11 -18°; C9-C10-C12-C13 113°  6.4
4          C1-C2-O3-C4 176°; C2-O3-C4-C5 6°; C8-C9-C10-C11 121°; C9-C10-C12-C13 -10°    8.2

CC(=O)[C@@H]1CCC(=O)[C@@H](C(=O)O)C1:

conformer  shape                                                                                      relative energy (kJ/mol)
1          C1-C2-C4-C5 -158°; C7-C9-C10-O11 178°; C9-C10-O12-H23 2°; hydrogen bond O12-H···O8 1.70 Å  0.0
2          C1-C2-C4-C5 -61°; C7-C9-C10-O11 158°; C9-C10-O12-H23 12°; hydrogen bond O12-H···O8 1.72 Å  3.7
3          C1-C2-C4-C5 -80°; C7-C9-C10-O11 99°; C9-C10-O12-H23 176°                                   3.7
4          C1-C2-C4-C5 -156°; C7-C9-C10-O11 101°; C9-C10-O12-H23 176°                                 4.8
5          C1-C2-C4-C5 -152°; C7-C9-C10-O11 23°; C9-C10-O12-H23 -179°                                 6.1

CC(=O)[C@@H]1CCC(=O)[C@H](C(=O)O)C1:

conformer  shape                                                                                        relative energy (kJ/mol)
1          C1-C2-C4-C5 -169°; C7-C9-C10-O11 -178°; C9-C10-O12-H23 -2°; hydrogen bond O12-H···O8 1.70 Å  0.0
2          C1-C2-C4-C5 -95°; C7-C9-C10-O11 178°; C9-C10-O12-H23 1°; hydrogen bond O12-H···O8 1.71 Å     2.0
3          C1-C2-C4-C5 179°; C7-C9-C10-O11 -99°; C9-C10-O12-H23 -176°                                   2.7
4          C1-C2-C4-C5 88°; C7-C9-C10-O11 -178°; C9-C10-O12-H23 -1°; hydrogen bond O12-H···O8 1.71 Å    4.6
5          C1-C2-C4-C5 -162°; C7-C9-C10-O11 98°; C9-C10-O12-H23 176°                                    6.6

O=C(O)[C@@]1(/C=N/O)CC[C@@](Br)(/N=N/c2nn[nH]n2)CS1:

conformer  shape                                                                                                                                                                            relative energy (kJ/mol)
1          O1-C2-O3-H21 -2°; O1-C2-C4-C5 -160°; C2-C4-C5-N6 120°; C5-N6-O7-H23 -179°; C9-C10-N12-N13 138°; C2 on C4 axial; C5 on C4 equatorial; Br11 on C10 axial; N12 on C10 equatorial    0.0
2          O1-C2-O3-H21 -177°; O1-C2-C4-C5 -92°; C2-C4-C5-N6 -12°; C5-N6-O7-H23 -179°; C9-C10-N12-N13 -114°; C2 on C4 axial; C5 on C4 equatorial; Br11 on C10 axial; N12 on C10 equatorial  3.7
3          O1-C2-O3-H21 -4°; O1-C2-C4-C5 115°; C2-C4-C5-N6 -19°; C5-N6-O7-H23 -180°; C9-C10-N12-N13 140°; C2 on C4 axial; C5 on C4 equatorial; Br11 on C10 axial; N12 on C10 equatorial     5.4
4          O1-C2-O3-H21 -4°; O1-C2-C4-C5 115°; C2-C4-C5-N6 -18°; C5-N6-O7-H23 180°; C9-C10-N12-N13 139°; C2 on C4 axial; C5 on C4 equatorial; Br11 on C10 axial; N12 on C10 equatorial      6.9
5          O1-C2-O3-H21 1°; O1-C2-C4-C5 -1°; C2-C4-C5-N6 127°; C5-N6-O7-H23 179°; C9-C10-N12-N13 -9°; C2 on C4 axial; C5 on C4 equatorial; Br11 on C10 axial; N12 on C10 equatorial         7.9